Reaction energies, computed (isolated molecules, 298.15 K, machine-learned potential, ±0.9 kcal/mol)

{"reaction": "CC1C(C(=O)Nc2csc(O)c2Br)COC1(O)N(C)C + nitric acid, O[N+](=O)[O-] = CC1C(C(=O)Nc2c([N+](=O)[O-])sc(O)c2Br)COC1(O)N(C)C + water, O", "type": "nitration of the aromatic ring with nitric acid", "heat_of_reaction_kcal_per_mol": -21.5, "gibbs_energy_of_reaction_kcal_per_mol": -20.6, "log10_k": 15.1}
{"reaction": "CC1C(C(=O)Nc2csc(O)c2Br)COC1(O)N(C)C = CC1=C(N(C)C)OCC1C(=O)Nc1csc(O)c1Br + water, O", "type": "loss of water", "heat_of_reaction_kcal_per_mol": 17.2, "gibbs_energy_of_reaction_kcal_per_mol": 3.8, "log10_k": -2.8}
{"reaction": "CC1C(C(=O)O)CCSC1C(F)F + methanol, CO = COC(=O)C1CCSC(C(F)F)C1C + water, O", "type": "esterification with methanol", "heat_of_reaction_kcal_per_mol": -6.2, "gibbs_energy_of_reaction_kcal_per_mol": -4.7, "log10_k": 3.5}
{"reaction": "CC1C(C(=O)O)CCSC1C(F)F + chlorine, ClCl = CC1C(C(F)F)SCC(Cl)C1C(=O)O + hydrogen chloride, Cl", "type": "chlorination of a saturated carbon", "heat_of_reaction_kcal_per_mol": -28.8, "gibbs_energy_of_reaction_kcal_per_mol": -28.0, "log10_k": 20.5}